Enthalpies of homolysis, computed (gas phase, 298.15 K, from a machine-learned potential, ±0.02 eV):

CC(=N)COC(F)(F)F

bond	radicals formed	enthalpy of homolysis (eV)
C-C	C[C]=N + [CH2]OC(F)(F)F	3.811
C-O	[CH2]C(C)=N + [O]C(F)(F)F	3.864
C-H	CC(=N)[CH]OC(F)(F)F + hydrogen atom, [H]	3.893
C-C	methyl radical, [CH3] + N=[C]COC(F)(F)F	3.990
N-H	CC(=[N])COC(F)(F)F + hydrogen atom, [H]	4.022
C-H	[CH2]C(=N)COC(F)(F)F + hydrogen atom, [H]	4.063
C-O	CC(=N)C[O] + F[C](F)F	4.508
C-F	CC(=N)CO[C](F)F + fluorine atom, [F]	5.557

O=S(=O)(O)OCF

bond	radicals formed	enthalpy of homolysis (eV)
O-S	O=[S](=O)O + [O]CF	3.412
O-S	O=[S](=O)OCF + hydroxyl radical, [OH]	4.052
C-O	[O]S(=O)(=O)O + [CH2]F	4.092
C-H	O=S(=O)(O)O[CH]F + hydrogen atom, [H]	4.485
O-H	[O]S(=O)(=O)OCF + hydrogen atom, [H]	4.819
C-F	[CH2]OS(=O)(=O)O + fluorine atom, [F]	5.065

C[Si](C)(C)CON=O

bond	radicals formed	enthalpy of homolysis (eV)
N-O	C[Si](C)(C)C[O] + [N]=O	1.425
C-O	[CH2][Si](C)(C)C + [O]N=O	2.373
C-Si	C[Si](C)C + [CH2]ON=O	3.725
C-H	C[Si](C)(C)[CH]ON=O + hydrogen atom, [H]	3.970
C-Si	methyl radical, [CH3] + C[Si](C)CON=O	4.039
C-H	[CH2][Si](C)(C)CON=O + hydrogen atom, [H]	4.388